Vibrations of CCC1=CCC[C@H]1[C@H]1CO1, C9H14O (computed, isolated molecules, harmonic)

Harmonic vibrations (cm^-1): 72, 75, 84, 155, 209, 214, 272, 279, 329, 364, 480, 560, 625, 681, 772, 815, 842, 856, 872, 913, 932, 951, 986, 1006, 1018, 1066, 1088, 1101, 1105, 1130, 1151, 1158, 1177, 1216, 1246, 1270, 1287, 1292, 1296, 1313, 1332, 1349, 1402, 1420, 1452, 1485, 1492, 1506, 1509, 1515, 1532, 1698, 3014, 3025, 3041, 3042, 3043, 3062, 3082, 3106, 3112, 3115, 3116, 3121, 3195, 3201
Zero-point energy: 5.779 eV
Entropy at 298.15 K (vibrations below 60 cm^-1 counted as 60): 414.2 J/(mol K)
Rotational constants (GHz): 1.776, 1.066, 0.724